Reaction enthalpies from bond strengths (calculated, gas phase, 298.15 K, bond dissociation enthalpies in kJ/mol, ±2 kJ/mol)

CCCC(Cl)C(F)F + Br (hydrogen bromide) -> CBr (bromomethane) + CCC(Cl)C(F)F; broken C-C in CCCC(Cl)C(F)F 376.5, Br-H in Br (hydrogen bromide) 364.7; formed C-Br in CBr (bromomethane) 293.5, C-H in CCC(Cl)C(F)F 426.8; ΔH 741.2 - 720.3 = 20.9 kJ/mol

CN(C)CC(Cl)Cc1ccccc1 + [H][H] (hydrogen) -> Cc1ccccc1 (toluene) + CN(C)CCCl; broken C-C in CN(C)CC(Cl)Cc1ccccc1 323.8, H-H in [H][H] (hydrogen) 435.4; formed C-H in Cc1ccccc1 (toluene) 374.7, C-H in CN(C)CCCl 407.9; ΔH 759.2 - 782.6 = -23.4 kJ/mol

COC(=O)C(Cl)COC(F)(F)F + ClCl (chlorine) -> COC(=O)C(Cl)(Cl)COC(F)(F)F + Cl (hydrogen chloride); broken C-H in COC(=O)C(Cl)COC(F)(F)F 382.2, Cl-Cl in ClCl (chlorine) 242.0; formed C-Cl in COC(=O)C(Cl)(Cl)COC(F)(F)F 288.5, H-Cl in Cl (hydrogen chloride) 431.1; ΔH 624.2 - 719.6 = -95.4 kJ/mol

COC(=O)CC(Cl)C(C)(C)C + CCl (chloromethane) -> CCC(Cl)C(C)(C)C + COC(=O)Cl; broken C-C in COC(=O)CC(Cl)C(C)(C)C 386.8, C-Cl in CCl (chloromethane) 349.7; formed C-C in CCC(Cl)C(C)(C)C 371.2, C-Cl in COC(=O)Cl 359.7; ΔH 736.5 - 730.9 = 5.6 kJ/mol

COC(=O)CC([SiH3])Cl + Cl (hydrogen chloride) -> COC(=O)C(Cl)C([SiH3])Cl + [H][H] (hydrogen); broken C-H in COC(=O)CC([SiH3])Cl 387.7, Cl-H in Cl (hydrogen chloride) 431.1; formed C-Cl in COC(=O)C(Cl)C([SiH3])Cl 306.3, H-H in [H][H] (hydrogen) 435.4; ΔH 818.8 - 741.7 = 77.1 kJ/mol

COCC(C)Cl + ClCl (chlorine) -> COCC(Cl)CCl + Cl (hydrogen chloride); broken C-H in COCC(C)Cl 427.8, Cl-Cl in ClCl (chlorine) 242.0; formed C-Cl in COCC(Cl)CCl 351.2, H-Cl in Cl (hydrogen chloride) 431.1; ΔH 669.8 - 782.3 = -112.5 kJ/mol